**Enthalpies of isomers, calculated (isolated molecules, 298.15 K)**

C18H29OPSi (±1.3 kJ/mol):

isomer: relative enthalpy (kJ/mol)
Cc1c(O)cc2c(c1[Si](C)(C)C)[C@@H]1C[C@@H](P(C)C)[C@@H]1CC2: 0
Cc1c(O)cc2c(c1[Si](C)(C)C)[C@@H]1C[C@H](P(C)C)[C@@H]1CC2: 3
Cc1c(O)cc2c(c1[Si](C)(C)C)[C@@H]1C[C@H](P(C)C)[C@H]1CC2: 40
Cc1c(O)cc2c(c1[Si](C)(C)C)[C@@H]1C[C@@H](P(C)C)[C@H]1CC2: 41

C9H14O3S (±1 kJ/mol):

C=C[C@@H](OC/C=C/C(C)=O)[S@](C)=O: 0
C=C[C@@H](OC/C=C/C(C)=O)[S@@](C)=O: 6
C=C[C@@H](OC/C=C\C(C)=O)[S@](C)=O: 8
C=C[C@@H](OC/C=C\C(C)=O)[S@@](C)=O: 11

C12H9F2NOS (±1.1 kJ/mol):

Oc1cc(C(F)F)ccc1/C=C/c1ccsn1: 0
Oc1cc(C(F)F)ccc1/C=C\c1ccsn1: 5

C6H9NO2S (±0.8 kJ/mol):

C=C/C=N/OC(=O)CSC: 0
C=C/C=N\OC(=O)CSC: 3

C11H15N5O3 (±3 kJ/mol):

CCOc1nc(CNC(=O)OC)c2[nH]nnc2c1C: 0
CC(C)[C@@H]1C[C@@H]([N+](=O)[O-])Nc2c(C(N)=O)ncnc21: 103
CCc1onnc1[C@@](C)(C(C)=O)n1ncc(CO)n1: 236

C11H14FOP (±3 kJ/mol):

CP(C)/C=C/[C@@H](O)c1ccc(F)cc1: 0
CP(C)/C=C/OCc1ccc(F)cc1: 22
CP(C)CO/C=C\c1ccc(F)cc1: 26

C8H17FNOP (±0.9 kJ/mol):

CP(C)[C@@H]1CC[C@@H](F)C[C@@H]1NO: 0
CP(C)[C@@H]1CC[C@H](F)C[C@H]1NO: 1
CP(C)[C@@H]1CC[C@@H](F)C[C@H]1NO: 3
CP(C)[C@@H]1CC[C@H](F)C[C@@H]1NO: 9

C8H15N (±1.7 kJ/mol):

C1CC[C@@H]2NCC[C@@H]2C1: 0
C1C[C@@H]2CCNC[C@@H]2C1: 7
CN1C[C@H]2CCC[C@H]2C1: 24
CC[C@@]12CCCC[C@@H]1N2: 67
C[C@@H]1NCC[C@@H]2CC[C@@H]21: 74
C[C@@H]1C[C@H]2CCNC[C@H]21: 79
C1CNCC[C@@H]2C[C@@H]2C1: 107
CN(C)[C@]12CC[C@H]1CC2: 195